Bond strengths, calculated (isolated molecules, 298.15 K, ±0.5 kcal/mol)

COc1cccc(CF)c1

bond: radicals formed; bond dissociation enthalpy (kcal/mol)
C-H: COc1cc[c]c(CF)c1 + [H]; 113.6
C-H: COc1[c]ccc(CF)c1 + [H]; 113.2
C-H: COc1[c]c(CF)ccc1 + [H]; 113.0
C-H: COc1c[c]cc(CF)c1 + [H]; 112.7
C-C: COc1c[c]ccc1 + [CH2]F; 103.3
C-O: C[O] + FCc1c[c]ccc1; 102.1
C-F: [CH2]c1cccc(OC)c1 + [F]; 99.0
C-H: [CH2]Oc1cccc(CF)c1 + [H]; 97.8
C-H: COc1cccc([CH]F)c1 + [H]; 86.9
C-O: [CH3] + [O]c1cccc(CF)c1; 65.7

COc1cccc(CN)c1

C-H: COc1cc[c]c(CN)c1 + [H]; 113.6
C-H: COc1[c]ccc(CN)c1 + [H]; 113.1
C-H: COc1[c]c(CN)ccc1 + [H]; 112.7
C-H: COc1c[c]cc(CN)c1 + [H]; 112.5
C-O: C[O] + NCc1c[c]ccc1; 102.0
N-H: COc1cccc(C[NH])c1 + [H]; 100.7
C-H: [CH2]Oc1cccc(CN)c1 + [H]; 97.6
C-C: COc1c[c]ccc1 + [CH2]N; 95.2
C-H: COc1cccc([CH]N)c1 + [H]; 80.6
C-N: [CH2]c1cccc(OC)c1 + [NH2]; 73.3
C-O: [CH3] + NCc1cccc([O])c1; 64.6

COc1cccc(F)c1

C-F: COc1c[c]ccc1 + [F]; 126.5
C-H: COc1cc[c]c(F)c1 + [H]; 116.2
C-H: COc1[c]c(F)ccc1 + [H]; 115.4
C-H: COc1[c]ccc(F)c1 + [H]; 113.6
C-H: COc1c[c]cc(F)c1 + [H]; 112.9
C-O: C[O] + Fc1c[c]ccc1; 102.1
C-H: [CH2]Oc1cccc(F)c1 + [H]; 97.9
C-O: [CH3] + [O]c1cccc(F)c1; 66.0

COc1cccc(N(C)C)c1

C-H: COc1[c]ccc(N(C)C)c1 + [H]; 113.6
C-H: COc1cc[c]c(N(C)C)c1 + [H]; 112.1
C-H: COc1c[c]cc(N(C)C)c1 + [H]; 112.0
C-H: COc1[c]c(N(C)C)ccc1 + [H]; 111.4
C-O: C[O] + CN(C)c1c[c]ccc1; 101.6
C-H: [CH2]Oc1cccc(N(C)C)c1 + [H]; 97.3
C-N: COc1c[c]ccc1 + C[N]C; 94.4
C-H: [CH2]N(C)c1cccc(OC)c1 + [H]; 90.1
C-N: C[N]c1cccc(OC)c1 + [CH3]; 69.3
C-O: [CH3] + CN(C)c1cccc([O])c1; 64.2

COc1cccc(N)c1

C-H: COc1cc[c]c(N)c1 + [H]; 114.2
C-H: COc1[c]ccc(N)c1 + [H]; 113.6
C-H: COc1[c]c(N)ccc1 + [H]; 113.6
C-H: COc1c[c]cc(N)c1 + [H]; 112.3
C-N: COc1c[c]ccc1 + [NH2]; 104.0
C-O: C[O] + Nc1c[c]ccc1; 101.7
C-H: [CH2]Oc1cccc(N)c1 + [H]; 97.5
N-H: COc1cccc([NH])c1 + [H]; 90.3
C-O: [CH3] + Nc1cccc([O])c1; 64.4

COc1cccc(OC(C)=O)c1

C-H: COc1cc[c]c(OC(C)=O)c1 + [H]; 114.8
C-H: COc1[c]ccc(OC(C)=O)c1 + [H]; 113.5
C-H: COc1c[c]cc(OC(C)=O)c1 + [H]; 113.0
C-H: COc1[c]c(OC(C)=O)ccc1 + [H]; 112.8
C-O: C[O] + CC(=O)Oc1c[c]ccc1; 102.1
C-O: COc1c[c]ccc1 + CC([O])=O; 99.8
C-H: [CH2]C(=O)Oc1cccc(OC)c1 + [H]; 98.5
C-H: [CH2]Oc1cccc(OC(C)=O)c1 + [H]; 97.7
C-C: COc1cccc(O[C]=O)c1 + [CH3]; 92.8
C-O: COc1cccc([O])c1 + C[C]=O; 74.7
C-O: [CH3] + CC(=O)Oc1cccc([O])c1; 65.4

COc1cccc(SC)c1

C-H: COc1[c]ccc(SC)c1 + [H]; 113.3
C-H: COc1cc[c]c(SC)c1 + [H]; 113.2
C-H: COc1[c]c(SC)ccc1 + [H]; 112.3
C-H: COc1c[c]cc(SC)c1 + [H]; 112.3
C-O: C[O] + CSc1c[c]ccc1; 101.8
C-H: [CH2]Oc1cccc(SC)c1 + [H]; 97.7
C-H: [CH2]Sc1cccc(OC)c1 + [H]; 93.9
C-S: COc1c[c]ccc1 + C[S]; 86.3
C-S: COc1cccc([S])c1 + [CH3]; 66.9
C-O: [CH3] + CSc1cccc([O])c1; 64.3

CP(C)c1cccc(C=O)c1

C-H: CP(C)c1cc[c]c(C=O)c1 + [H]; 113.4
C-H: CP(C)c1c[c]cc(C=O)c1 + [H]; 112.5
C-H: CP(C)c1[c]c(C=O)ccc1 + [H]; 112.1
C-H: CP(C)c1[c]ccc(C=O)c1 + [H]; 111.6
C-C: CP(C)c1c[c]ccc1 + [CH]=O; 98.7
C-H: [CH2]P(C)c1cccc(C=O)c1 + [H]; 97.1
C-H: CP(C)c1cccc([C]=O)c1 + [H]; 90.9
C-P: C[P]C + O=Cc1c[c]ccc1; 85.3
C-P: [CH3] + C[P]c1cccc(C=O)c1; 70.2